Conformers, calculated (isolated molecules, atoms numbered as in the SMILES, hydrogens last, from a machine-learned potential, ±0.4 kJ/mol)

c1ncc2c(n1)C[C@@H]1CCNC[C@H]1C2

| conformer | shape | ΔE (kJ/mol) |
| --- | --- | --- |
| 1 | C7 on C8 equatorial; C14 on C13 equatorial | 0.0 |
| 2 | differs in other angles | 28.5 |

c1ncc2c(n1)C[C@@H]1CCNCC[C@]1(COC1CCC1)O2

| conformer | shape | ΔE (kJ/mol) |
| --- | --- | --- |
| 1 | C13-C14-C15-O16 174°; C14-C15-O16-C17 83°; C15-O16-C17-C18 -106° | 0.0 |
| 2 | C13-C14-C15-O16 176°; C14-C15-O16-C17 -179°; C15-O16-C17-C18 177° | 0.8 |
| 3 | C13-C14-C15-O16 66°; C14-C15-O16-C17 179°; C15-O16-C17-C18 -177° | 2.9 |
| 4 | C13-C14-C15-O16 69°; C14-C15-O16-C17 -174°; C15-O16-C17-C18 80° | 2.9 |
| 5 | C13-C14-C15-O16 61°; C14-C15-O16-C17 177°; C15-O16-C17-C18 -71° | 4.8 |

c1ncc2c(n1)C[C@@H]2OCN1CC[C@@H]2CCCC[C@@H]21

| conformer | shape | ΔE (kJ/mol) |
| --- | --- | --- |
| 1 | C7-C8-O9-C10 178°; C8-O9-C10-N11 71°; O9-C10-N11-C12 -176°; C13 on C14 axial; N11 on C19 equatorial | 0.0 |
| 2 | C7-C8-O9-C10 173°; C8-O9-C10-N11 67°; O9-C10-N11-C12 69° | 3.0 |
| 3 | C7-C8-O9-C10 78°; C8-O9-C10-N11 -172°; O9-C10-N11-C12 -65°; C13 on C14 axial; N11 on C19 equatorial | 4.1 |
| 4 | C7-C8-O9-C10 -173°; C8-O9-C10-N11 -65°; O9-C10-N11-C12 161°; C13 on C14 axial; N11 on C19 equatorial | 4.8 |
| 5 | C7-C8-O9-C10 78°; C8-O9-C10-N11 -177°; O9-C10-N11-C12 62°; C13 on C14 axial; N11 on C19 equatorial | 6.3 |

c1ncc2c(n1)C[C@@H]2OCN1CC[C@H]2CCCC[C@@H]21

| conformer | shape | ΔE (kJ/mol) |
| --- | --- | --- |
| 1 | C7-C8-O9-C10 -77°; C8-O9-C10-N11 66°; O9-C10-N11-C12 74°; C13 on C14 equatorial; N11 on C19 equatorial | 0.0 |
| 2 | C7-C8-O9-C10 -176°; C8-O9-C10-N11 176°; O9-C10-N11-C12 -66°; C13 on C14 equatorial; N11 on C19 equatorial | 0.2 |
| 3 | C7-C8-O9-C10 78°; C8-O9-C10-N11 64°; O9-C10-N11-C12 67°; C13 on C14 equatorial; N11 on C19 equatorial | 2.8 |
| 4 | C7-C8-O9-C10 -59°; C8-O9-C10-N11 -171°; O9-C10-N11-C12 -64°; C13 on C14 equatorial; N11 on C19 equatorial | 5.3 |
| 5 | C7-C8-O9-C10 -175°; C8-O9-C10-N11 175°; O9-C10-N11-C12 61°; C13 on C14 equatorial; N11 on C19 equatorial | 6.4 |

c1ncc2c(n1)C[C@@H]2OCN1CC[C@H]2CCCC[C@H]21

| conformer | shape | ΔE (kJ/mol) |
| --- | --- | --- |
| 1 | C7-C8-O9-C10 79°; C8-O9-C10-N11 -175°; O9-C10-N11-C12 66°; C13 on C14 axial; N11 on C19 equatorial | 0.0 |
| 2 | C7-C8-O9-C10 -176°; C8-O9-C10-N11 175°; O9-C10-N11-C12 -63°; C13 on C14 axial; N11 on C19 equatorial | 1.6 |
| 3 | C7-C8-O9-C10 82°; C8-O9-C10-N11 67°; O9-C10-N11-C12 -164°; C13 on C14 axial; N11 on C19 equatorial | 1.6 |
| 4 | C7-C8-O9-C10 80°; C8-O9-C10-N11 -177°; O9-C10-N11-C12 -60°; C13 on C14 axial; N11 on C19 equatorial | 2.2 |
| 5 | C7-C8-O9-C10 90°; C8-O9-C10-N11 -65°; O9-C10-N11-C12 -77°; C13 on C14 axial; N11 on C19 equatorial | 3.8 |

c1ncc2c(n1)CC[C@@H](/N=N/c1nnno1)C2

| conformer | shape | ΔE (kJ/mol) |
| --- | --- | --- |
| 1 | C8-C9-N10-N11 -114°; N10-N11-C12-N13 -173° | 0.0 |
| 2 | C8-C9-N10-N11 -125°; N10-N11-C12-N13 46° | 1.7 |
| 3 | C8-C9-N10-N11 -118°; N10-N11-C12-N13 -46° | 1.7 |
| 4 | C8-C9-N10-N11 -114°; N10-N11-C12-N13 179° | 2.7 |
| 5 | C8-C9-N10-N11 -125°; N10-N11-C12-N13 171° | 2.8 |